Computed reaction thermochemistry (gas phase, 298.15 K, ±0.03 eV)

reaction: ΔH (eV) | Gibbs energy of reaction (eV)
- CC=CCCS(C)=O -> CC#CCCS(C)=O + hydrogen ([H][H]): 1.696 | 1.277
- CS(=O)CCC#CCCl + hydrogen chloride (Cl) -> CC#CCCS(C)=O + chlorine (ClCl): 1.054 | 0.997
- propyne (C#CC) + CCCS(C)=O -> CC#CCCS(C)=O + methane (C): -0.238 | -0.218
- CC#CCCS(=O)CCl + hydrogen chloride (Cl) -> CC#CCCS(C)=O + chlorine (ClCl): 1.078 | 1.069